## Molecules in contact (calculated, isolated molecules, best geometry found, against the relaxed molecules far apart, ±0.4 kJ/mol)

pair                                            energy gained on contact (kJ/mol)  closest contact
ClCC1C=C1 with ethylene (C=C)                   10                                 H···H 2.94 Å
formaldehyde (C=O) with hydrogen cyanide (C#N)  20                                 O···H 2.09 Å
CC(=O)[C@@H](O)Cl with dimethylamine (CNC)      47                                 H···N 1.68 Å
ethylene (C=C) with dimethyl disulfide (CSSC)   10                                 H···H 2.64 Å
cyanide ([C-]#N) with toluene (Cc1ccccc1)       38                                 N···H 2.26 Å
CCCCN with acetylene (C#C)                      19                                 N···H 2.22 Å
CC#CC=C=O with dimethyl ether (COC)             21                                 H···O 2.51 Å
acetaldehyde (CC=O) with bromomethane (CBr)     17                                 O···H 2.33 Å
O/N=C/CBr with ammonia (N)                      40                                 H···N 1.82 Å
C#C[C@@H](C)CC with acetamide (CC(N)=O)         25                                 H···O 2.39 Å
C#CC(F)(F)F with acetone (CC(C)=O)              21                                 H···O 2.09 Å
acetaldehyde (CC=O) with acetamide (CC(N)=O)    33                                 O···H 2.03 Å

16
ClCC1C=C1 and C=C, energy gained on contact 10 kJ/mol
Cl -1.3597 -0.2154 -1.8764
C -0.2695 -1.5932 -1.4917
C 0.0583 -1.6238 -0.0283
C 1.1589 -0.7660 0.5221
C 1.4362 -2.0266 0.4266
H 0.6260 -1.4567 -2.0913
H -0.7969 -2.4864 -1.8152
H -0.7959 -1.8479 0.6059
H 1.4207 0.2366 0.8021
H 2.1157 -2.8451 0.5676
C -0.9374 2.0988 1.1923
C -0.2556 2.7765 0.2714
H -1.0818 2.4899 2.1896
H -1.3736 1.1363 0.9639
H -0.1234 2.3801 -0.7258
H 0.1780 3.7428 0.4872

7
C=O and C#N, energy gained on contact 20 kJ/mol
C 0.6317 0.3530 1.6567
O 0.3897 0.6684 0.5171
H 0.4094 -0.6539 2.0352
H 1.0842 1.0638 2.3606
C -0.8272 -0.4651 -2.1679
N -1.2750 -0.8860 -3.1442
H -0.4127 -0.0802 -1.2575

21
CC(=O)[C@@H](O)Cl and CNC, energy gained on contact 47 kJ/mol
C 2.0626 2.7653 0.5645
C 1.0107 1.7189 0.3334
O 0.4899 1.5278 -0.7408
C 0.5925 0.8978 1.5565
O -0.6084 0.3105 1.4887
Cl 1.9862 -0.3276 1.6904
H 2.4792 3.0846 -0.3853
H 2.8452 2.3915 1.2207
H 1.5935 3.6207 1.0539
H 0.6791 1.4757 2.4736
H -0.7228 -0.1915 0.6210
C -2.3115 -1.1990 -1.2176
N -0.9287 -1.1221 -0.7642
C -0.3047 -2.4358 -0.6644
H -2.7116 -0.1944 -1.3332
H -2.9042 -1.7210 -0.4676
H -2.4148 -1.7337 -2.1674
H -0.3995 -0.5354 -1.3973
H 0.7327 -2.3218 -0.3585
H -0.3437 -2.9945 -1.6052
H -0.8216 -3.0161 0.0987